**Computed enthalpies of isomers of C7H12BrNO (isolated molecules, 298.15 K, ±0.02 eV)**

| isomer | ΔH relative to the lowest isomer listed (eV) |
| --- | --- |
| CN(CC1CC1)C(=O)CBr | 0.000 |
| CN(C)CC(=O)/C=C/CBr | 0.356 |